Electron affinities of radicals, computed (gas phase, 298.15 K, ±2 kJ/mol):

| radical | anion | electron affinity (kJ/mol) |
| --- | --- | --- |
| CC#CCSC(=O)[CH]N(C)C | CC#CCSC(=O)[CH-]N(C)C | 150.6 |